Computed vibrations of COC(=O)[C@@H]1CCC[C@H]([N+](=O)[O-])N1, C7H12N2O4 (isolated molecules, harmonic)

Frequencies (harmonic, cm-1): 36, 46, 77, 105, 129, 154, 190, 228, 275, 282, 297, 336, 361, 398, 473, 544, 575, 710, 716, 758, 776, 808, 869, 888, 910, 931, 962, 971, 1016, 1054, 1078, 1129, 1154, 1180, 1186, 1197, 1214, 1225, 1254, 1301, 1314, 1338, 1351, 1372, 1382, 1387, 1406, 1420, 1472, 1484, 1494, 1496, 1497, 1504, 1509, 1620, 1803, 3029, 3034, 3044, 3058, 3069, 3092, 3094, 3098, 3110, 3153, 3185, 3509
Zero-point energy: 539 kJ/mol
Entropy at 298.15 K (vibrations below 60 cm^-1 counted as 60): 466.8 J/(mol K)
Rotational constants (GHz): 1.624, 0.434, 0.374